**Computed enthalpies of isomers of C6H12NO2P (isolated molecules, 298.15 K, from a machine-learned potential, ±1.9 kJ/mol)**

| isomer | relative enthalpy (kJ/mol) |
| --- | --- |
| C=CCN(C(=O)O)P(C)C | 0 |
| C=CN[C@@H](C(=O)O)P(C)C | 51 |
| CN(C)C(=O)C(=O)P(C)C | 66 |
| CO[C@@H]1NC(=O)[C@@H]1P(C)C | 98 |
| CO[C@@H]1C(=O)N[C@@H]1P(C)C | 134 |